## Computed bond dissociation enthalpies of COCC(CCN)S(C)(=O)=O (isolated molecules, 298.15 K, from a machine-learned potential, ±2 kJ/mol)

bond: radicals formed | bond dissociation enthalpy (kJ/mol)
- C-H: [CH2]S(=O)(=O)C(CCN)COC + hydrogen atom ([H]) | 436
- N-H: COCC(CC[NH])S(C)(=O)=O + hydrogen atom ([H]) | 418
- C-H: COC[C](CCN)S(C)(=O)=O + hydrogen atom ([H]) | 413
- C-H: [CH2]OCC(CCN)S(C)(=O)=O + hydrogen atom ([H]) | 407
- C-H: COCC([CH]CN)S(C)(=O)=O + hydrogen atom ([H]) | 406
- C-H: CO[CH]C(CCN)S(C)(=O)=O + hydrogen atom ([H]) | 397
- C-C: COC[CH]S(C)(=O)=O + [CH2]CN | 391
- C-H: COCC(C[CH]N)S(C)(=O)=O + hydrogen atom ([H]) | 388
- C-C: [CH2]OC + CS(=O)(=O)[CH]CCN | 364
- C-N: [CH2]CC(COC)S(C)(=O)=O + amino radical ([NH2]) | 364
- C-O: methoxy radical (C[O]) + [CH2]C(CCN)S(C)(=O)=O | 358
- C-O: methyl radical ([CH3]) + CS(=O)(=O)C(C[O])CCN | 354
- C-C: [CH2]C(COC)S(C)(=O)=O + [CH2]N | 345
- C-S: COC[CH]CCN + C[S](=O)=O | 307
- C-S: COCC(CCN)[S](=O)=O + methyl radical ([CH3]) | 298